## Calculated heats of reaction (gas phase, 298.15 K, ±0.8 kcal/mol)

reaction: ΔH (kcal/mol), ΔG (kcal/mol)
- Cc1cccc2ccc(C(F)(F)F)cc12 + NC=O (formamide) ⇌ NC(=O)c1cccc2ccc(C(F)(F)F)cc12 + C (methane): -5.8, -3.2
- CC (ethane) + Cc1cc(C(=O)O)on1 ⇌ CCc1cc(C(=O)O)on1 + C (methane): -2.4, -1.5